Calculated reaction enthalpies from bond strengths (isolated molecules, 298.15 K, bond dissociation enthalpies in kcal/mol, ±0.6 kcal/mol):

C=CC=CC=CC(C)(C)C + Cl -> CC(C)(C)C=CCl + C=CC=C
Broken: C-C in C=CC=CC=CC(C)(C)C 117.8, Cl-H in Cl 103.0
Formed: C-Cl in CC(C)(C)C=CCl 94.7, C-H in C=CC=C 111.8
ΔH = 220.8 - 206.5 = 14.3 kcal/mol

NCc1cccc(C(=O)NCc2ccccc2)c1 + F -> FCc1ccccc1 + NCc1cccc(C(N)=O)c1
Broken: C-N in NCc1cccc(C(=O)NCc2ccccc2)c1 82.5, F-H in F 136.3
Formed: C-F in FCc1ccccc1 98.9, N-H in NCc1cccc(C(N)=O)c1 110.6
ΔH = 218.8 - 209.5 = 9.3 kcal/mol

CC(=O)OCNC(=O)C(N)C(C)(C)C + CCl -> CN + CC(=O)OCNC(=O)C(Cl)C(C)(C)C
Broken: N-C in CC(=O)OCNC(=O)C(N)C(C)(C)C 81.5, C-Cl in CCl 83.6
Formed: N-C in CN 84.2, C-Cl in CC(=O)OCNC(=O)C(Cl)C(C)(C)C 78.3
ΔH = 165.1 - 162.5 = 2.6 kcal/mol

CC(=O)c1ccc(C#N)o1 + ClCl -> CC(=O)Cl + N#Cc1ccc(Cl)o1
Broken: C-C in CC(=O)c1ccc(C#N)o1 106.1, Cl-Cl in ClCl 57.8
Formed: C-Cl in CC(=O)Cl 84.2, C-Cl in N#Cc1ccc(Cl)o1 100.8
ΔH = 163.9 - 185.0 = -21.1 kcal/mol